## Bond dissociation enthalpy by substituent (computed, isolated molecules, 298.15 K, ±0.03 eV)

substituent,molecule,product,bond dissociation enthalpy (eV)
phenyl,NCc1ccc(-c2ccccc2)cc1,NCc1c[c]c(-c2ccccc2)cc1 + [H],4.863
methoxy,COc1ccc(CN)cc1,COc1[c]cc(CN)cc1 + [H],4.867
mercapto,NCc1ccc(S)cc1,NCc1c[c]c(S)cc1 + [H],4.879
chloromethyl,NCc1ccc(CCl)cc1,NCc1c[c]c(CCl)cc1 + [H],4.890
nitro,NCc1ccc([N+](=O)[O-])cc1,NCc1c[c]c([N+](=O)[O-])cc1 + [H],4.994